Reaction enthalpies from bond strengths, computed (isolated molecules, 298.15 K, bond dissociation enthalpies in kJ/mol, ±2 kJ/mol):

CC#CCC(=O)CCC#N + S (hydrogen sulfide) → CC#CS + CC(=O)CCC#N
Broken: C-C in CC#CCC(=O)CCC#N 493.3, S-H in S (hydrogen sulfide) 380.5
Formed: C-S in CC#CS 449.1, C-H in CC(=O)CCC#N 403.4
ΔH = 873.8 - 852.5 = 21.3 kJ/mol